Electron affinities of radicals (calculated, gas phase, 298.15 K, ±0.02 eV)

| radical | anion | electron affinity (eV) |
| --- | --- | --- |
| C=CN1CC[C](C(N)=O)C1 | C=CN1CC[C-](C(N)=O)C1 | 1.585 |
| N#C[CH]CC(=O)C=CO | N#C[CH-]CC(=O)C=CO | 2.003 |
| O=C(Cc1ccncc1)[C](O)c1ccc(Cl)cc1 | O=C(Cc1ccncc1)[C-](O)c1ccc(Cl)cc1 | 2.240 |
| C#CN1CC(OC)[CH]C1=O | C#CN1CC(OC)[CH-]C1=O | 2.341 |
| N#CC[CH]C(=O)C=CO | N#CC[CH-]C(=O)C=CO | 2.746 |
| [C]#CN1CC(OC)CC1=O | [C-]#CN1CC(OC)CC1=O | 2.851 |
| O=C([CH]c1ccncc1)C(O)c1ccc(Cl)cc1 | O=C([CH-]c1ccncc1)C(O)c1ccc(Cl)cc1 | 3.057 |
| C=CN1CCC(C([NH])=O)C1 | C=CN1CCC(C([NH-])=O)C1 | 3.166 |
| [O]C(C(=O)Cc1ccncc1)c1ccc(Cl)cc1 | O=C(Cc1ccncc1)C([O-])c1ccc(Cl)cc1 | 3.189 |
| N#CCCC(=O)C=C[O] | N#CCCC(=O)C=C[O-] | 3.364 |